## Computed geometry and vibrations (gas phase, Å, at the energy minimum)

### CSc1cnncn1, C4H5N3S

13
C4H5N3S
C 2.13 0.90 -0.76
S 0.58 0.68 -1.64
C -0.40 -0.01 -0.38
C -1.74 -0.34 -0.67
N -2.54 -0.87 0.23
N -2.05 -1.09 1.47
C -0.79 -0.76 1.69
N 0.08 -0.23 0.83
H 2.50 -0.05 -0.39
H 2.83 1.32 -1.48
H 1.99 1.58 0.08
H -2.16 -0.18 -1.66
H -0.43 -0.96 2.69

Harmonic vibrations (cm^-1): 86, 144, 175, 192, 338, 368, 452, 495, 662, 741, 789, 791, 915, 966, 983, 986, 998, 1057, 1174, 1204, 1273, 1334, 1361, 1457, 1466, 1479, 1542, 1580, 3066, 3167, 3171, 3189, 3206
Zero-point energy: 244.1 kJ/mol
Entropy at 298.15 K (vibrations below 60 cm^-1 counted as 60): 358.3 J/(mol K)
Rotational constants (GHz): 4.604, 1.245, 0.986

### CNc1ccc(N(C#Cc2cnn[nH]2)C(C)=O)cc1, C13H13N5O

32
C13H13N5O
C 2.50 -1.70 4.33
N 3.08 -1.14 3.13
C 2.28 -0.53 2.18
C 0.89 -0.71 2.16
C 0.12 -0.11 1.17
C 0.71 0.66 0.19
N -0.10 1.25 -0.84
C -1.04 0.47 -1.41
C -1.88 -0.24 -1.91
C -2.87 -1.06 -2.50
C -4.23 -1.20 -2.29
N -4.71 -2.13 -3.14
N -3.73 -2.59 -3.88
N -2.62 -1.94 -3.50
C -0.01 2.61 -1.16
C -0.95 3.08 -2.23
O 0.78 3.33 -0.60
C 2.09 0.85 0.20
C 2.86 0.26 1.19
H 1.90 -2.57 4.09
H 3.30 -2.02 4.99
H 1.87 -0.98 4.87
H 3.96 -0.67 3.27
H 0.40 -1.31 2.92
H -0.95 -0.26 1.16
H -4.85 -0.69 -1.58
H -1.74 -2.15 -3.94
H -0.79 2.53 -3.15
H -0.77 4.14 -2.40
H -1.99 2.93 -1.93
H 2.56 1.46 -0.56
H 3.93 0.41 1.19

Harmonic vibrations (cm^-1): 17, 26, 30, 50, 69, 83, 112, 116, 152, 155, 176, 214, 243, 268, 344, 350, 373, 401, 410, 421, 439, 463, 482, 521, 541, 590, 596, 598, 634, 660, 686, 718, 722, 738, 817, 827, 837, 858, 920, 947, 966, 987, 1023, 1036, 1058, 1059, 1086, 1092, 1128, 1134, 1155, 1173, 1183, 1201, 1222, 1264, 1294, 1312, 1341, 1356, 1358, 1399, 1407, 1430, 1441, 1470, 1473, 1486, 1498, 1517, 1536, 1564, 1617, 1638, 1668, 1780, 2315, 3001, 3058, 3083, 3130, 3140, 3175, 3178, 3189, 3214, 3223, 3285, 3625, 3659
Zero-point energy: 653.3 kJ/mol
Entropy at 298.15 K (vibrations below 60 cm^-1 counted as 60): 575.0 J/(mol K)
Rotational constants (GHz): 0.544, 0.178, 0.142